## Geometry, calculated (isolated molecules, Å, at the energy minimum)

33
C14H18S
H -2.0665 2.0013 2.6873
H 1.4285 -1.2500 -1.2675
C -0.2998 -4.0866 -0.6116
H -0.8216 0.2257 -1.3120
S 0.4680 1.8820 -3.1535
C -0.5570 1.1428 -0.7795
H 1.6508 2.4421 -3.4308
H -1.4525 -4.4362 1.1659
C 0.5337 -0.2185 1.1041
H -3.5075 0.8596 2.4991
H 0.5417 -0.2993 2.1920
H -1.3553 1.8639 -0.9724
C 0.5120 -3.1840 -1.2888
H -2.3530 -0.3391 0.7309
H 1.5583 0.9919 -1.2151
H 0.9319 -3.4469 -2.2495
H -0.5154 -5.0541 -1.0421
C -0.5015 0.8655 0.7262
C -1.8731 0.5054 1.2155
H 2.5377 4.2134 0.2499
H -0.1938 1.7835 1.2343
H 3.0597 2.4795 -0.1202
C 1.1217 3.0127 -0.7498
C 2.3000 3.2490 -0.1743
C -2.5170 1.1552 2.1840
C -0.5446 -2.4944 1.1810
C 0.7898 -1.9405 -0.7309
C 0.7446 1.7020 -1.3550
H 0.3710 3.7944 -0.8062
H -0.9544 -2.2296 2.1473
C 0.2627 -1.5745 0.5086
H 1.5265 0.1225 0.8050
C -0.8258 -3.7386 0.6280

Structure: C=C[C@@H](Cc1ccccc1)C[C@@H](S)C=C

28
C9H17NS
H 2.8119 2.0951 -0.3771
H -0.8453 -1.6666 -2.1934
C -0.1910 -1.8464 -1.3294
H -2.7725 -1.6976 -0.5631
C -1.5634 0.7732 -1.1592
C 0.6121 0.7528 0.0449
C 1.4799 0.1522 1.1399
H 3.5421 0.1344 1.8673
H -1.1094 0.7452 -2.1448
C 3.4094 1.5712 0.3552
H -3.2830 1.7854 -1.8471
H -2.3795 -1.5558 1.1623
H -3.2360 1.3942 -0.0413
H 0.7856 -1.4138 -1.5404
H -1.8995 -3.0005 0.2659
H 1.0777 1.6889 2.9038
N -0.7249 -1.3195 -0.0849
H 4.4510 1.8475 0.4303
H -0.0636 -2.9232 -1.2265
H 0.5084 1.8294 0.1973
H 1.1224 0.6215 -0.9135
H 1.4593 -0.9346 1.0384
C -2.0154 -1.9192 0.2023
C -2.7567 1.3469 -1.0111
S 0.7697 0.3892 2.8095
H -1.3028 0.3823 0.9042
C 2.9019 0.6203 1.1403
C -0.7885 0.1475 -0.0298

Structure: C=C[C@@H](S)C[C@@H](C=C)N(C)C

24
C8H14OS
H 3.5771 0.5249 -2.2218
O -0.2170 1.4976 -0.2896
H 1.1833 0.6581 1.7521
H -1.2891 2.7323 -1.4717
H 1.4359 -0.9794 1.1487
C 2.0171 0.7797 -0.8254
C 2.5962 0.2209 -1.8861
C -0.6087 -0.5325 1.6782
C -1.2366 -1.6363 0.8939
H -1.5875 -1.4027 3.6675
S -0.3222 -1.0583 3.4051
C 0.6673 0.3857 -0.3056
H -1.2618 0.3369 1.6828
C 0.7555 -0.1253 1.1228
H 0.1972 2.1209 -2.2299
H -2.9862 -0.6084 0.3349
C -0.6456 1.8647 -1.5843
H 0.2480 -0.3977 -0.9501
H -1.2108 1.0511 -2.0492
H -2.8399 -2.3487 -0.2757
C -2.4165 -1.5273 0.2840
H 2.5170 1.5731 -0.2799
H -0.6742 -2.5629 0.8402
H 2.1015 -0.5662 -2.4410

Structure: C=C[C@@H](S)C[C@H](C=C)OC

28
C9H17PS
C -0.4397 0.3392 -0.7479
C -0.3863 -0.6844 -1.8759
H -2.0357 -1.0601 1.0714
H 0.9431 0.9110 4.0883
H -1.2701 1.8373 -2.7151
H -0.9614 -0.9454 -3.9710
H -1.3315 -3.3114 1.6448
H -0.9499 -1.5721 -1.5774
H 1.0805 2.7201 0.4732
H 1.7991 -0.2575 -2.6924
H 0.0886 -0.5697 3.6483
H -1.4604 0.7292 -0.6856
C -0.6088 -2.5662 1.3445
P -0.0847 1.1128 1.9047
C -1.3007 1.0519 -3.4567
H 1.6852 -0.2339 2.9506
C -0.0475 -0.2333 0.6171
H 0.2100 1.1793 -1.0021
H 0.4317 -2.8630 1.3085
H 1.6326 2.7953 2.1407
H -1.6595 1.3169 -4.4404
H 2.2081 1.4890 1.0863
C 1.3499 2.1155 1.3372
C -0.9827 -1.3256 1.0289
C 0.7440 0.2146 3.2745
H 0.9709 -0.6291 0.5660
S 1.2940 -1.3637 -2.1321
C -0.9187 -0.1969 -3.1887

Structure: C=C[C@@H](S)C[C@H](C=C)P(C)C